Calculated geometry (isolated molecules, Å, at the energy minimum):

O=C(N[C@@H]1[C@@H](F)[C@@H](O)[C@H]2CCCS[C@H]21)[C@H]1COC[C@@H]1[N+](=O)[O-], C13H19FN2O5S:

Rotational constants (GHz): 0.458, 0.159, 0.136

41
C13H19FN2O5S
O 0.1979 -2.0436 -0.8663
C -0.8500 -1.4717 -0.6019
N -0.9913 -0.1292 -0.6537
C 0.1463 0.7458 -0.8283
C 0.9355 0.5445 -2.1287
F 0.7616 1.6740 -2.9431
C 2.4114 0.4627 -1.7099
O 3.2948 0.9369 -2.6920
C 2.4814 1.1655 -0.3430
C 2.5280 2.6879 -0.4569
C 2.3388 3.3836 0.8865
C 0.9604 3.1166 1.4723
S 0.7090 1.3686 1.8643
C 1.1956 0.6347 0.2953
C -2.1000 -2.2095 -0.1575
C -2.0109 -3.7316 -0.2655
O -2.8884 -4.2058 0.7445
C -2.5912 -3.4170 1.8772
C -2.3975 -2.0014 1.3409
N -3.6095 -1.1147 1.5248
O -4.4230 -1.3987 2.3794
O -3.6599 -0.1165 0.8140
H -1.8597 0.2572 -0.3160
H -0.2455 1.7615 -0.8613
H 0.6077 -0.3116 -2.7091
H 2.6389 -0.5930 -1.5579
H 2.8757 1.6883 -3.1198
H 3.3514 0.8269 0.2210
H 1.7586 3.0429 -1.1485
H 3.4874 2.9678 -0.8922
H 3.1007 3.0492 1.5937
H 2.4612 4.4609 0.7576
H 0.1808 3.4613 0.7898
H 0.8222 3.6371 2.4189
H 1.3332 -0.4240 0.5185
H -2.9507 -1.8426 -0.7299
H -2.3515 -4.1146 -1.2221
H -0.9849 -4.0606 -0.0840
H -3.3998 -3.4932 2.5953
H -1.6525 -3.7446 2.3352
H -1.6123 -1.4505 1.8586

O=C(N[C@@H]1[C@@H](S)CC[C@@H]1/C=N\O)[C@H]1CO[C@@H]2CCCC[C@H]12, C15H24N2O3S:

Rotational constants (GHz): 0.624, 0.169, 0.153

45
C15H24N2O3S
O -1.4532 -1.8737 1.0451
C -0.4895 -1.1796 0.7660
N 0.3026 -1.3943 -0.3171
C -0.0855 -2.2620 -1.4068
C 0.8791 -3.4533 -1.5015
S 0.0815 -4.7345 -2.5244
C 2.1070 -2.8385 -2.1679
C 1.5475 -1.8906 -3.2399
C 0.1006 -1.5581 -2.7845
C -0.3028 -0.1092 -2.7872
N 0.2840 0.9275 -2.3222
O 1.5436 0.6439 -1.7505
C -0.1550 0.0626 1.5738
C 1.2979 0.5701 1.5398
O 1.2936 1.8058 0.8149
C 0.0203 2.4135 1.0769
C 0.0066 3.1066 2.4326
C -1.4154 3.4449 2.8673
C -2.2468 2.1710 2.9613
C -2.3301 1.4872 1.6017
C -0.9612 1.2462 0.9730
H 0.9699 -0.6769 -0.5594
H -1.1143 -2.5722 -1.2260
H 1.0764 -3.8604 -0.5131
H 1.1829 -5.4612 -2.7407
H 2.6535 -2.2692 -1.4125
H 2.7875 -3.5850 -2.5732
H 1.5072 -2.3875 -4.2067
H 2.1593 -0.9999 -3.3421
H -0.5851 -2.0579 -3.4669
H -1.2597 0.1446 -3.2294
H 1.6457 1.3695 -1.1134
H -0.4723 -0.1372 2.5957
H 1.6628 0.7380 2.5544
H 1.9977 -0.0991 1.0442
H -0.1449 3.1412 0.2816
H 0.4474 2.4431 3.1813
H 0.6374 3.9945 2.3847
H -1.3962 3.9669 3.8242
H -1.8743 4.1258 2.1435
H -3.2522 2.3914 3.3208
H -1.7913 1.5003 3.6958
H -2.9095 2.1265 0.9299
H -2.8595 0.5357 1.6684
H -1.0933 1.0438 -0.0914

O=C(N[C@@H]1[C@@H]2CCCC[C@@H]21)c1ccc2nccnc2c1, C16H17N3O:

Rotational constants (GHz): 0.742, 0.182, 0.158

37
C16H17N3O
O 1.2290 2.4498 -0.4966
C 1.0816 1.2887 -0.1560
N 1.0355 0.2635 -1.0475
C 1.2515 0.4962 -2.4377
C 0.1095 0.9665 -3.3036
C -1.2661 1.2098 -2.7137
C -2.1724 -0.0118 -2.8303
C -1.5013 -1.2315 -2.2159
C -0.2401 -1.6152 -2.9960
C 0.6293 -0.4492 -3.4232
C 0.9269 0.9116 1.2869
C 1.4189 1.8316 2.2472
C 1.3152 1.5685 3.5857
C 0.6971 0.3745 4.0264
N 0.5993 0.1279 5.3628
C 0.0061 -0.9920 5.6963
C -0.5101 -1.9022 4.7393
N -0.4294 -1.6922 3.4484
C 0.1868 -0.5365 3.0725
C 0.3137 -0.2483 1.6947
H 1.1202 -0.6749 -0.6996
H 2.2265 0.9005 -2.6749
H 0.4100 1.6481 -4.0863
H -1.7169 2.0607 -3.2230
H -1.1763 1.4919 -1.6623
H -2.3878 -0.2105 -3.8842
H -3.1251 0.1844 -2.3372
H -1.2619 -1.0090 -1.1742
H -2.1815 -2.0839 -2.2084
H -0.5562 -2.1257 -3.9083
H 0.3500 -2.3446 -2.4332
H 1.2471 -0.6562 -4.2863
H 1.8722 2.7425 1.8846
H 1.6916 2.2521 4.3332
H -0.0842 -1.2124 6.7526
H -0.9942 -2.8136 5.0669
H -0.1145 -0.9594 1.0007